**Computed enthalpies of isomers (isolated molecules, 298.15 K)**

C11H11F2N3O3S2 (±4 kJ/mol):

| isomer | relative enthalpy (kJ/mol) |
| --- | --- |
| CS(=O)(=O)c1ccc(C(=O)Nc2cc(N)cs2)n1C(F)F | 0.0 |
| COc1c(S)nn(C(F)F)c1NS(=O)(=O)c1ccccc1 | 96.1 |

C5H6FNO (±1.5 kJ/mol):

| isomer | relative enthalpy (kJ/mol) |
| --- | --- |
| C=C(F)/C=C/C(N)=O | 0.0 |
| N#C[C@@H](C=O)CCF | 32.7 |
| C=C[C@@H](CF)N=C=O | 32.8 |
| N#C/C=C/[C@@H](O)CF | 59.1 |
| C=C[C@@](O)(C#N)CF | 80.8 |
| C#CCC(=O)NCF | 91.0 |
| CC(=O)NCC#CF | 178.4 |
| F/C=C/C=N/[C@@H]1CO1 | 191.0 |

C7H15NO (±1.7 kJ/mol):

| isomer | relative enthalpy (kJ/mol) |
| --- | --- |
| N[C@@H](CCO)CC1CC1 | 0.0 |
| N[C@@H](CCCO)C1CC1 | 4.2 |
| C=CCC[C@@H](N)COC | 25.3 |

C14H18F3NO3 (±1.3 kJ/mol):

| isomer | relative enthalpy (kJ/mol) |
| --- | --- |
| C[C@@]12CCCN[C@]1(COc1ccoc1)C[C@H]2OC(F)(F)F | 0.0 |
| C[C@@]12CCCN[C@]1(COc1ccoc1)C[C@@H]2OC(F)(F)F | 11.4 |
| C[C@@]12CCCN[C@@]1(COc1ccoc1)C[C@H]2OC(F)(F)F | 74.7 |
| C[C@@]12CCCN[C@@]1(COc1ccoc1)C[C@@H]2OC(F)(F)F | 82.3 |